## Computed proton affinities (gas phase, 298.15 K, from a machine-learned potential, ±2 kJ/mol)

### CC(=O)CC1NC(=O)C1C=O

ion formed	atom	proton affinity (kJ/mol)
CC(=O)CC1NC(=[OH+])C1C=O	O	863.6
CC(=[OH+])CC1NC(=O)C1C=O	O	854.3
CC(=O)CC1NC(=O)C1C=[OH+]	O	849.6

### N#CCCOC=CC1CCC1

ion formed	atom	proton affinity (kJ/mol)
[NH+]#CCCOC=CC1CCC1	N	797.8
N#CCC[OH+]C=CC1CCC1	O	776.9

### CSCNC1CCCC1

ion formed	atom	proton affinity (kJ/mol)
CSC[NH2+]C1CCCC1	N	947.2

### CC(C)(C)c1nc2ccc(Br)cc2[nH]1

ion formed	atom	proton affinity (kJ/mol)
CC(C)(C)c1[nH]c2cc(Br)ccc2[nH+]1	N	968.7

### N#CN1CCOCC1

ion formed	atom	proton affinity (kJ/mol)
[NH+]#CN1CCOCC1	N	854.7
N#C[NH+]1CCOCC1	N	790.6
N#CN1CC[OH+]CC1	O	760.4

### CC(=O)Nc1ccnc(O)n1

ion formed	atom	proton affinity (kJ/mol)
CC(=O)Nc1cc[nH+]c(O)n1	N	934.6
CC(=[OH+])Nc1ccnc(O)n1	O	904.5
CC(=O)Nc1ccnc([OH2+])n1	O	745.9

### O=C(CBr)Nc1cccc(C(=O)O)c1

ion formed	atom	proton affinity (kJ/mol)
O=C(O)c1cccc(NC(=[OH+])CBr)c1	O	855.3
O=C(CBr)Nc1cccc(C(O)=[OH+])c1	O	839.3